Conformers of F[C@@H](Br)CCOC(F)(F)F, computed (gas phase, atoms numbered as in the SMILES, hydrogens last, from a machine-learned potential, ±0.4 kJ/mol)

{"conformer": "1", "shape": "F1-C2-C4-C5 176°; C2-C4-C5-O6 -60°; C4-C5-O6-C7 -176°; C5-O6-C7-F8 -179°", "energy_above_the_lowest_kj_per_mol": 0.00}
{"conformer": "2", "shape": "F1-C2-C4-C5 60°; C2-C4-C5-O6 63°; C4-C5-O6-C7 -180°; C5-O6-C7-F8 60°", "energy_above_the_lowest_kj_per_mol": 0.20}
{"conformer": "3", "shape": "F1-C2-C4-C5 62°; C2-C4-C5-O6 61°; C4-C5-O6-C7 103°; C5-O6-C7-F8 -176°", "energy_above_the_lowest_kj_per_mol": 3.47}
{"conformer": "4", "shape": "F1-C2-C4-C5 -58°; C2-C4-C5-O6 179°; C4-C5-O6-C7 -177°; C5-O6-C7-F8 62°", "energy_above_the_lowest_kj_per_mol": 4.60}
{"conformer": "5", "shape": "F1-C2-C4-C5 60°; C2-C4-C5-O6 177°; C4-C5-O6-C7 179°; C5-O6-C7-F8 60°", "energy_above_the_lowest_kj_per_mol": 6.10}